Tautomers (calculated, isolated molecules, 298.15 K, ±2 kJ/mol)

| tautomer A | tautomer B | ΔH (A to B) (kJ/mol) | ΔG (A to B) (kJ/mol) |
| --- | --- | --- | --- |
| CNC(O)=NCSC | CNC(=O)NCSC | -58 | -60 |
| CN=C(O)NCSC | CNC(=O)NCSC | -74 | -74 |
| CC(C)(C)c1cccc(N=CC(N)O)c1 | CC(C)(C)c1cccc(NCC(N)=O)c1 | -92 | -91 |
| CC(C)(C)c1cccc(NC=C(N)O)c1 | CC(C)(C)c1cccc(NCC(N)=O)c1 | -88 | -88 |
| CC(C)(C)c1cccc(NCC(=N)O)c1 | CC(C)(C)c1cccc(NCC(N)=O)c1 | -52 | -53 |
| CN(C)CC=CC(O)C=S | CN(C)CC=CC(=O)CS | -62 | -64 |
| CN(C)CC=CC(O)=CS | CN(C)CC=CC(=O)CS | -7 | -12 |
| CC=C1C=Cc2ccc(C(C)C)cc2N1 | CCc1ccc2ccc(C(C)C)cc2n1 | -58 | -56 |